**Reaction thermochemistry (calculated, isolated molecules, 298.15 K, ±0.8 kcal/mol)**

reaction,type,reaction enthalpy (kcal/mol),ΔG (kcal/mol)
NC(=O)c1cc(Cl)ccn1 + O[N+](=O)[O-] = NC(=O)c1cc(Cl)c([N+](=O)[O-])cn1 + O,nitration of the aromatic ring with nitric acid,-20.7,-19.4
NC(=O)c1cc(Cl)ccn1 + O[N+](=O)[O-] = NC(=O)c1cc(Cl)cc([N+](=O)[O-])n1 + O,nitration of the aromatic ring with nitric acid,-27.0,-25.5
NC(=O)c1cc(Cl)ccn1 + ClCl = NC(=O)c1cc(Cl)cc(Cl)n1 + Cl,chlorination of the aromatic ring,-29.7,-29.2
NC(=O)c1cc(Cl)ccn1 + O = N + O=C(O)c1cc(Cl)ccn1,hydrolysis of the C(=O)-N bond,4.0,4.4
NC(=O)c1cc(Cl)ccn1 + ClCl = NC(=O)c1nccc(Cl)c1Cl + Cl,chlorination of the aromatic ring,-20.2,-19.5
C=Cc1cccc(OCN(C)C)c1 + [H][H] = CCc1cccc(OCN(C)C)c1,hydrogenation of the C=C bond,-28.1,-19.4
C=Cc1cccc(OCN(C)C)c1 + Br = CN(C)COc1cccc(CCBr)c1,addition of hydrogen bromide to the C=C bond,-15.2,-4.4
C=Cc1cccc(OCN(C)C)c1 + ClCl = C=Cc1cccc(OCN(C)CCl)c1 + Cl,chlorination of a saturated carbon,-31.2,-30.4
C=Cc1cccc(OCN(C)C)c1 + Cl = CC(Cl)c1cccc(OCN(C)C)c1,addition of hydrogen chloride to the C=C bond,-14.4,-3.4
C=Cc1cccc(OCN(C)C)c1 + Cl = CN(C)COc1cccc(CCCl)c1,addition of hydrogen chloride to the C=C bond,-12.9,-2.3
C=Cc1cccc(OCN(C)C)c1 + O = CC(O)c1cccc(OCN(C)C)c1,addition of water to the C=C bond,-10.0,1.3
C=Cc1cccc(OCN(C)C)c1 + BrBr = CN(C)COc1cccc(C(Br)CBr)c1,addition of bromine to the C=C bond,-26.6,-14.6
C=Cc1cccc(OCN(C)C)c1 + ClCl = C=Cc1cc(Cl)cc(OCN(C)C)c1 + Cl,chlorination of the aromatic ring,-29.5,-29.0